# Bond strengths (computed, gas phase, 298.15 K, some bonds left out, ±0.02 eV)

## C=CCC(C#N)CC

| bond | radicals formed | bond dissociation enthalpy (eV) |
| --- | --- | --- |
| C-C | [CH]=C (vinyl radical) + [CH2]C(C#N)CC | 4.415 |
| C-C | [CH2]C=C (allyl radical) + CC[CH]C#N | 2.912 |
| C-C | C=CC[CH]CC + [C]#N | 5.228 |
| C-C | C=CC[CH]C#N + [CH2]C (ethyl radical) | 3.566 |
| C-C | [CH2]C(C#N)CC=C + [CH3] (methyl radical) | 3.972 |
| C-H | [CH]=CCC(C#N)CC + [H] (hydrogen atom) | 4.821 |
| C-H | C=[C]CC(C#N)CC + [H] (hydrogen atom) | 4.698 |
| C-H | C=C[CH]C(C#N)CC + [H] (hydrogen atom) | 3.779 |
| C-H | C=CC[C](C#N)CC + [H] (hydrogen atom) | 3.929 |
| C-H | C=CCC(C#N)[CH]C + [H] (hydrogen atom) | 4.343 |
| C-H | [CH2]CC(C#N)CC=C + [H] (hydrogen atom) | 4.422 |

## COc1ccc(C(C)=O)nn1

| bond | radicals formed | bond dissociation enthalpy (eV) |
| --- | --- | --- |
| C-O | [CH3] (methyl radical) + CC(=O)c1ccc([O])nn1 | 3.376 |
| C-O | C[O] (methoxy radical) + CC(=O)c1cc[c]nn1 | 4.621 |
| C-C | COc1cc[c]nn1 + C[C]=O (acetyl radical) | 4.184 |
| C-C | COc1ccc([C]=O)nn1 + [CH3] (methyl radical) | 3.871 |
| C-H | [CH2]Oc1ccc(C(C)=O)nn1 + [H] (hydrogen atom) | 4.307 |
| C-H | COc1[c]cc(C(C)=O)nn1 + [H] (hydrogen atom) | 4.905 |
| C-H | COc1c[c]c(C(C)=O)nn1 + [H] (hydrogen atom) | 4.943 |
| C-H | [CH2]C(=O)c1ccc(OC)nn1 + [H] (hydrogen atom) | 4.150 |

## NC(=O)C1CCCC(C(F)(F)F)O1

| bond | radicals formed | bond dissociation enthalpy (eV) |
| --- | --- | --- |
| C-N | [NH2] (amino radical) + O=[C]C1CCCC(C(F)(F)F)O1 | 4.452 |
| C-C | N[C]=O + FC(F)(F)C1CCC[CH]O1 | 3.764 |
| C-C | NC(=O)C1CCC[CH]O1 + F[C](F)F | 4.172 |
| C-F | NC(=O)C1CCCC([C](F)F)O1 + [F] (fluorine atom) | 5.527 |
| N-H | [NH]C(=O)C1CCCC(C(F)(F)F)O1 + [H] (hydrogen atom) | 5.059 |
| C-H | NC(=O)C1[CH]CCC(C(F)(F)F)O1 + [H] (hydrogen atom) | 4.371 |
| C-H | NC(=O)C1C[CH]CC(C(F)(F)F)O1 + [H] (hydrogen atom) | 4.318 |
| C-H | NC(=O)C1CC[CH]C(C(F)(F)F)O1 + [H] (hydrogen atom) | 4.398 |
| C-H | NC(=O)C1CCC[C](C(F)(F)F)O1 + [H] (hydrogen atom) | 4.176 |

## CC(=O)CNC(=O)Cc1ccccc1

| bond | radicals formed | bond dissociation enthalpy (eV) |
| --- | --- | --- |
| C-C | [CH3] (methyl radical) + O=[C]CNC(=O)Cc1ccccc1 | 3.720 |
| C-C | C[C]=O (acetyl radical) + [CH2]NC(=O)Cc1ccccc1 | 3.350 |
| C-N | [CH2]C(C)=O + [NH]C(=O)Cc1ccccc1 | 3.977 |
| C-N | CC(=O)C[NH] + O=[C]Cc1ccccc1 | 4.257 |
| C-C | CC(=O)CN[C]=O + [CH2]c1ccccc1 (benzyl radical) | 3.300 |
| C-C | [CH2]C(=O)NCC(C)=O + [c]1ccccc1 (phenyl radical) | 4.289 |
| C-H | [CH2]C(=O)CNC(=O)Cc1ccccc1 + [H] (hydrogen atom) | 4.179 |
| C-H | CC(=O)[CH]NC(=O)Cc1ccccc1 + [H] (hydrogen atom) | 3.497 |
| N-H | CC(=O)C[N]C(=O)Cc1ccccc1 + [H] (hydrogen atom) | 4.759 |
| C-H | CC(=O)CNC(=O)[CH]c1ccccc1 + [H] (hydrogen atom) | 3.684 |
| C-H | CC(=O)CNC(=O)Cc1[c]cccc1 + [H] (hydrogen atom) | 4.882 |
| C-H | CC(=O)CNC(=O)Cc1c[c]ccc1 + [H] (hydrogen atom) | 4.883 |
| C-H | CC(=O)CNC(=O)Cc1cc[c]cc1 + [H] (hydrogen atom) | 4.869 |

## OC(=CF)COc1ccccc1

| bond | radicals formed | bond dissociation enthalpy (eV) |
| --- | --- | --- |
| C-O | [OH] (hydroxyl radical) + FC=[C]COc1ccccc1 | 4.827 |
| C-F | [CH]=C(O)COc1ccccc1 + [F] (fluorine atom) | 5.358 |
| C-C | O[C]=CF + [CH2]Oc1ccccc1 | 4.415 |
| C-O | [CH2]C(O)=CF + [O]c1ccccc1 (phenoxy radical) | 2.243 |
| C-O | [O]CC(O)=CF + [c]1ccccc1 (phenyl radical) | 4.395 |
| O-H | [O]C(=CF)COc1ccccc1 + [H] (hydrogen atom) | 3.578 |
| C-H | OC(=[C]F)COc1ccccc1 + [H] (hydrogen atom) | 5.080 |
| C-H | OC([CH]Oc1ccccc1)=CF + [H] (hydrogen atom) | 3.698 |
| C-H | OC(=CF)COc1[c]cccc1 + [H] (hydrogen atom) | 4.873 |
| C-H | OC(=CF)COc1c[c]ccc1 + [H] (hydrogen atom) | 4.881 |
| C-H | OC(=CF)COc1cc[c]cc1 + [H] (hydrogen atom) | 4.933 |

## CB(C)CCC#N

| bond | radicals formed | bond dissociation enthalpy (eV) |
| --- | --- | --- |
| C-B | [CH3] (methyl radical) + C[B]CCC#N | 4.511 |
| C-B | C[B]C + [CH2]CC#N | 4.472 |
| C-C | [CH2]B(C)C + [CH2]C#N | 3.323 |
| C-C | [CH2]CB(C)C + [C]#N | 5.120 |
| C-H | [CH2]B(C)CCC#N + [H] (hydrogen atom) | 4.175 |
| C-H | CB(C)[CH]CC#N + [H] (hydrogen atom) | 4.077 |
| C-H | CB(C)C[CH]C#N + [H] (hydrogen atom) | 3.954 |

## C#Cc1nc(Br)co1

| bond | radicals formed | bond dissociation enthalpy (eV) |
| --- | --- | --- |
| C-C | [C]#C + Brc1co[c]n1 | 6.235 |
| C-Br | C#Cc1n[c]co1 + [Br] (bromine atom) | 3.687 |
| C-H | [C]#Cc1nc(Br)co1 + [H] (hydrogen atom) | 5.717 |
| C-H | C#Cc1nc(Br)[c]o1 + [H] (hydrogen atom) | 5.333 |

## O=C(NC[N+](=O)[O-])c1ccccc1

| bond | radicals formed | bond dissociation enthalpy (eV) |
| --- | --- | --- |
| C-N | O=[C]c1ccccc1 + [NH]C[N+](=O)[O-] | 4.142 |
| C-N | [NH]C(=O)c1ccccc1 + [CH2][N+](=O)[O-] | 4.139 |
| C-C | O=[C]NC[N+](=O)[O-] + [c]1ccccc1 (phenyl radical) | 4.503 |
| N-H | O=C([N]C[N+](=O)[O-])c1ccccc1 + [H] (hydrogen atom) | 4.756 |
| C-H | O=C(N[CH][N+](=O)[O-])c1ccccc1 + [H] (hydrogen atom) | 3.790 |
| C-H | O=C(NC[N+](=O)[O-])c1[c]cccc1 + [H] (hydrogen atom) | 4.814 |
| C-H | O=C(NC[N+](=O)[O-])c1c[c]ccc1 + [H] (hydrogen atom) | 4.905 |
| C-H | O=C(NC[N+](=O)[O-])c1cc[c]cc1 + [H] (hydrogen atom) | 4.902 |
| C-N | [CH2]NC(=O)c1ccccc1 + O=[N+][O-] | 2.390 |